# Enthalpies of isomers, calculated (isolated molecules, 298.15 K)

## C5H5BrO (±0.007 eV)

| isomer | relative enthalpy (eV) |
| --- | --- |
| C=C/C=C/C(=O)Br | 0.000 |
| C=C/C=C\C(=O)Br | 0.076 |

## C8H12ClNO (±0.02 eV)

| isomer | relative enthalpy (eV) |
| --- | --- |
| CCC(C)(C)c1nc(Cl)co1 | 0.000 |
| CC[C@@H](OCCl)c1cc[nH]c1 | 0.218 |
| CC(C)[C@@H]1CO[C@@H](C#N)[C@@H]1Cl | 0.366 |
| CC(C)(C)c1cc(CCl)on1 | 0.988 |
| O/N=C/[C@@H]1C[C@@]2(Cl)CCC[C@@H]12 | 1.806 |
| CO[C@@H]1CC[C@@H](C#CCl)NC1 | 2.483 |